# Conformers (calculated, gas phase, atoms numbered as in the SMILES, hydrogens last, from a machine-learned potential, ±0.004 eV)

## C=CCC(=O)N(C)CC(F)(F)F

conformer,shape,ΔE (eV)
1,C1-C2-C3-C4 128°; C2-C3-C4-O5 90°; C3-C4-N6-C7 -1°; C4-N6-C8-C9 102°; N6-C8-C9-F10 -180°,0.000
2,C1-C2-C3-C4 129°; C2-C3-C4-O5 95°; C3-C4-N6-C7 177°; C4-N6-C8-C9 -98°; N6-C8-C9-F10 -180°,0.011
3,C1-C2-C3-C4 -5°; C2-C3-C4-O5 96°; C3-C4-N6-C7 -1°; C4-N6-C8-C9 102°; N6-C8-C9-F10 -58°,0.012
4,C1-C2-C3-C4 -10°; C2-C3-C4-O5 106°; C3-C4-N6-C7 3°; C4-N6-C8-C9 -100°; N6-C8-C9-F10 -64°,0.012
5,C1-C2-C3-C4 125°; C2-C3-C4-O5 98°; C3-C4-N6-C7 2°; C4-N6-C8-C9 -99°; N6-C8-C9-F10 176°,0.014

## N[C@@]1(Cc2ccco2)CC[C@@H]1/C=N/O

conformer,shape,ΔE (eV)
1,H15-N1-C2-C3 -51°; N1-C2-C3-C4 73°; C2-C3-C4-C5 111°; C10-C11-C12-N13 -2°; C12-N13-O14-H28 -179°,0.000
2,H15-N1-C2-C3 173°; N1-C2-C3-C4 -59°; C2-C3-C4-C5 -106°; C10-C11-C12-N13 -4°; C12-N13-O14-H28 -176°,0.001
3,H15-N1-C2-C3 -60°; N1-C2-C3-C4 -57°; C2-C3-C4-C5 -94°; C10-C11-C12-N13 134°; C12-N13-O14-H28 177°,0.090
4,H15-N1-C2-C3 56°; N1-C2-C3-C4 61°; C2-C3-C4-C5 91°; C10-C11-C12-N13 0°; C12-N13-O14-H28 -178°,0.096

## N[C@@]1(Cc2ccco2)CC[C@@H]1/C=N\O

conformer,shape,ΔE (eV)
1,H15-N1-C2-C3 -177°; N1-C2-C3-C4 175°; C2-C3-C4-C5 105°; C10-C11-C12-N13 -172°; C12-N13-O14-H28 -177°,0.000
2,H15-N1-C2-C3 66°; N1-C2-C3-C4 171°; C2-C3-C4-C5 -93°; C10-C11-C12-N13 -174°; C12-N13-O14-H28 -177°; hydrogen bond N1-H···O14 2.28 Å,0.092
3,H15-N1-C2-C3 61°; N1-C2-C3-C4 61°; C2-C3-C4-C5 -101°; C10-C11-C12-N13 172°; C12-N13-O14-H28 -177°,0.092
4,H15-N1-C2-C3 -52°; N1-C2-C3-C4 71°; C2-C3-C4-C5 106°; C10-C11-C12-N13 58°; C12-N13-O14-H28 179°,0.093
5,H15-N1-C2-C3 58°; N1-C2-C3-C4 -52°; C2-C3-C4-C5 -76°; C10-C11-C12-N13 136°; C12-N13-O14-H28 -176°,0.135